Computed reaction enthalpies from bond strengths (gas phase, 298.15 K, bond dissociation enthalpies in kJ/mol, ±3 kJ/mol)

COC(O)(CC#N)C(C)(C)C + [H][H] (hydrogen) → C#N (hydrogen cyanide) + COC(C)(O)C(C)(C)C; broken C-C in COC(O)(CC#N)C(C)(C)C 502.6, H-H in [H][H] (hydrogen) 435.4; formed C-H in C#N (hydrogen cyanide) 528.3, C-H in COC(C)(O)C(C)(C)C 427.5; ΔH 938.0 - 955.8 = -17.8 kJ/mol

COC(O)(CC#N)Cc1cccs1 + BrBr (bromine) → N#CCBr + COC(O)(Br)Cc1cccs1; broken C-C in COC(O)(CC#N)Cc1cccs1 345.9, Br-Br in BrBr (bromine) 192.5; formed C-Br in N#CCBr 242.7, C-Br in COC(O)(Br)Cc1cccs1 300.3; ΔH 538.4 - 543.0 = -4.6 kJ/mol

COC(O)(CC(C)C)c1ccccc1 + Cl (hydrogen chloride) → CCl (chloromethane) + CCCC(O)(OC)c1ccccc1; broken C-C in COC(O)(CC(C)C)c1ccccc1 363.1, Cl-H in Cl (hydrogen chloride) 431.1; formed C-Cl in CCl (chloromethane) 349.7, C-H in CCCC(O)(OC)c1ccccc1 408.7; ΔH 794.2 - 758.4 = 35.8 kJ/mol